## Conformers, calculated (isolated molecules, atoms numbered as in the SMILES, hydrogens last, machine-learned potential, ±0.1 kcal/mol)

### C#CCCO/C=C/c1ccc(OC)cc1

conformer	shape	relative energy (kcal/mol)
1	C2-C3-C4-O5 -180°; C3-C4-O5-C6 178°; C4-O5-C6-C7 2°; C6-C7-C8-C9 -160°; C10-C11-O12-C13 0°	0.00
2	C2-C3-C4-O5 180°; C3-C4-O5-C6 -178°; C4-O5-C6-C7 -2°; C6-C7-C8-C9 -25°; C10-C11-O12-C13 1°	0.10
3	C2-C3-C4-O5 67°; C3-C4-O5-C6 -176°; C4-O5-C6-C7 -2°; C6-C7-C8-C9 159°; C10-C11-O12-C13 0°	0.90
4	C2-C3-C4-O5 -180°; C3-C4-O5-C6 -79°; C4-O5-C6-C7 -2°; C6-C7-C8-C9 -25°; C10-C11-O12-C13 180°	1.06
5	C2-C3-C4-O5 180°; C3-C4-O5-C6 81°; C4-O5-C6-C7 1°; C6-C7-C8-C9 157°; C10-C11-O12-C13 -179°	1.07

### C#CCCO/C=C\c1ccc(OC)cc1

conformer	shape	relative energy (kcal/mol)
1	C2-C3-C4-O5 -180°; C3-C4-O5-C6 -78°; C4-O5-C6-C7 161°; C6-C7-C8-C9 6°; C10-C11-O12-C13 -1°	0.00
2	C2-C3-C4-O5 -180°; C3-C4-O5-C6 -78°; C4-O5-C6-C7 163°; C6-C7-C8-C9 -177°; C10-C11-O12-C13 -1°	0.02
3	C2-C3-C4-O5 -179°; C3-C4-O5-C6 -78°; C4-O5-C6-C7 160°; C6-C7-C8-C9 7°; C10-C11-O12-C13 180°	0.03
4	C2-C3-C4-O5 180°; C3-C4-O5-C6 79°; C4-O5-C6-C7 -170°; C6-C7-C8-C9 179°; C10-C11-O12-C13 -179°	0.04
5	C2-C3-C4-O5 -63°; C3-C4-O5-C6 -176°; C4-O5-C6-C7 -163°; C6-C7-C8-C9 3°; C10-C11-O12-C13 179°	0.57